Calculated vibrations (isolated molecules, harmonic)

**CO[C@@H]1CS[C@@H]2C[C@H](O)C[C@@H]2C1, C9H16O2S**

Harmonic vibrations (cm^-1): 57, 70, 96, 149, 167, 190, 263, 270, 293, 314, 354, 383, 406, 423, 445, 466, 523, 586, 718, 776, 789, 818, 867, 885, 886, 932, 971, 992, 1010, 1028, 1044, 1050, 1076, 1116, 1135, 1152, 1157, 1183, 1207, 1215, 1227, 1231, 1250, 1274, 1277, 1288, 1302, 1324, 1333, 1352, 1365, 1380, 1392, 1415, 1425, 1471, 1481, 1482, 1490, 1504, 1509, 1517, 2982, 3001, 3031, 3044, 3048, 3049, 3052, 3059, 3060, 3065, 3097, 3112, 3113, 3116, 3137, 3837
Zero-point energy: 6.668 eV
Entropy at 298.15 K (vibrations below 60 cm^-1 counted as 60): 451.6 J/(mol K)
Rotational constants (GHz): 1.249, 0.582, 0.469

**CO[C@@H]1CS[C@@H]2C[C@H](O)C[C@H]2C1, C9H16O2S**

Harmonic vibrations (cm^-1): 42, 74, 102, 129, 174, 238, 249, 294, 309, 319, 327, 379, 399, 448, 452, 522, 528, 639, 689, 736, 775, 835, 860, 873, 903, 921, 946, 977, 1017, 1037, 1049, 1069, 1102, 1106, 1141, 1148, 1172, 1184, 1192, 1200, 1215, 1258, 1264, 1270, 1278, 1300, 1321, 1331, 1342, 1364, 1370, 1376, 1384, 1412, 1423, 1460, 1479, 1481, 1485, 1494, 1500, 1523, 2953, 2994, 2994, 3021, 3023, 3037, 3042, 3058, 3062, 3064, 3085, 3094, 3112, 3125, 3136, 3837
Zero-point energy: 6.666 eV
Entropy at 298.15 K (vibrations below 60 cm^-1 counted as 60): 448.3 J/(mol K)
Rotational constants (GHz): 1.450, 0.541, 0.482

**CO[C@@H]1CS[C@H]2C[C@@H](O)C[C@@H]2C1, C9H16O2S**

Harmonic vibrations (cm^-1): 44, 65, 91, 149, 160, 189, 256, 281, 311, 317, 325, 358, 402, 428, 447, 462, 530, 566, 679, 777, 785, 836, 853, 888, 914, 940, 956, 996, 1007, 1047, 1066, 1078, 1098, 1124, 1143, 1145, 1165, 1184, 1187, 1206, 1222, 1255, 1258, 1266, 1277, 1295, 1302, 1326, 1334, 1356, 1369, 1379, 1399, 1413, 1422, 1467, 1481, 1482, 1493, 1498, 1504, 1518, 2987, 3002, 3004, 3020, 3025, 3033, 3043, 3044, 3062, 3065, 3086, 3095, 3114, 3126, 3137, 3835
Zero-point energy: 6.661 eV
Entropy at 298.15 K (vibrations below 60 cm^-1 counted as 60): 454.1 J/(mol K)
Rotational constants (GHz): 1.651, 0.472, 0.396

**CO[C@@H]1CS[C@@H]2CN[C@@H](B(O)O)CC[C@@H]12, C9H18BNO3S**

Harmonic vibrations (cm^-1): 44, 56, 79, 82, 98, 113, 137, 184, 213, 238, 240, 251, 312, 344, 387, 406, 430, 434, 464, 482, 501, 538, 569, 588, 645, 722, 757, 780, 813, 824, 860, 894, 898, 938, 958, 991, 1024, 1033, 1061, 1069, 1081, 1091, 1108, 1139, 1140, 1145, 1161, 1178, 1186, 1195, 1212, 1222, 1246, 1251, 1271, 1296, 1311, 1333, 1351, 1365, 1375, 1384, 1389, 1398, 1409, 1414, 1452, 1474, 1481, 1490, 1496, 1498, 1504, 1508, 1517, 2964, 3003, 3007, 3015, 3018, 3028, 3035, 3039, 3061, 3065, 3072, 3089, 3090, 3127, 3142, 3502, 3678, 3854
Zero-point energy: 7.707 eV
Entropy at 298.15 K (vibrations below 60 cm^-1 counted as 60): 520.8 J/(mol K)
Rotational constants (GHz): 0.942, 0.295, 0.237

**CO[C@@H]1CS[C@@H]2NCC[C@@H]2[C@]1(/N=N/c1ncns1)S(C)(=O)=O, C11H17N5O3S3**

Harmonic vibrations (cm^-1): 21, 44, 49, 66, 84, 97, 100, 124, 140, 144, 165, 175, 203, 214, 226, 256, 266, 276, 284, 299, 314, 348, 356, 372, 382, 405, 429, 441, 496, 512, 538, 570, 576, 590, 640, 657, 690, 723, 745, 758, 774, 806, 816, 825, 878, 894, 906, 928, 940, 965, 969, 972, 984, 988, 1009, 1038, 1062, 1077, 1128, 1141, 1148, 1175, 1177, 1186, 1198, 1201, 1218, 1236, 1238, 1255, 1269, 1289, 1304, 1304, 1311, 1329, 1352, 1354, 1376, 1378, 1383, 1391, 1407, 1446, 1454, 1467, 1473, 1482, 1503, 1508, 1514, 1526, 1531, 1546, 2968, 3013, 3030, 3054, 3064, 3066, 3074, 3088, 3095, 3105, 3130, 3151, 3163, 3165, 3188, 3234, 3571
Zero-point energy: 8.181 eV
Entropy at 298.15 K (vibrations below 60 cm^-1 counted as 60): 631.1 J/(mol K)
Rotational constants (GHz): 0.334, 0.190, 0.163

**CO[C@@H]1CS[C@@H]2NCC[C@H]2[C@]1(/N=N/c1ncns1)S(C)(=O)=O, C11H17N5O3S3**

Harmonic vibrations (cm^-1): 19, 29, 51, 54, 58, 67, 93, 104, 117, 138, 144, 176, 187, 191, 208, 236, 252, 268, 287, 303, 315, 342, 346, 364, 383, 390, 429, 472, 472, 505, 535, 572, 587, 627, 652, 676, 700, 738, 758, 761, 778, 805, 825, 836, 879, 893, 914, 929, 936, 958, 975, 983, 989, 1021, 1028, 1068, 1090, 1093, 1124, 1136, 1148, 1171, 1177, 1186, 1197, 1205, 1217, 1230, 1251, 1264, 1271, 1274, 1301, 1304, 1326, 1342, 1349, 1356, 1374, 1376, 1391, 1395, 1418, 1450, 1464, 1469, 1485, 1494, 1504, 1507, 1515, 1521, 1534, 1560, 3015, 3016, 3033, 3041, 3061, 3066, 3082, 3086, 3091, 3121, 3146, 3150, 3151, 3163, 3210, 3236, 3490
Zero-point energy: 8.186 eV
Entropy at 298.15 K (vibrations below 60 cm^-1 counted as 60): 645.8 J/(mol K)
Rotational constants (GHz): 0.308, 0.179, 0.167